Reaction enthalpies from bond strengths, computed (gas phase, 298.15 K, bond dissociation enthalpies in kcal/mol, ±0.4 kcal/mol)

CC1CCN1 + BrBr -> CC1CC(Br)N1 + Br: ΔH -17.6 kcal/mol
  broken: C-H in CC1CCN1 94.0, Br-Br in BrBr 46.0
  formed: C-Br in CC1CC(Br)N1 70.4, H-Br in Br 87.2